# Effects of one substituent, calculated (gas phase, 298.15 K, ±3 kJ/mol)

## Bond dissociation enthalpy

substituent: molecule; product; bond dissociation enthalpy (kJ/mol)
- tert-butyl: CC(C)(C)CCc1cccc(C(C)(C)C)c1; CC(C)(C)CCc1cc[c]c(C(C)(C)C)c1 + [H]; 467
- phenyl: CC(C)(C)c1cccc(CCc2ccccc2)c1; CC(C)(C)c1[c]ccc(CCc2ccccc2)c1 + [H]; 467
- H: CCc1cccc(C(C)(C)C)c1; CCc1cc[c]c(C(C)(C)C)c1 + [H]; 467
- cyclopropyl: CC(C)(C)c1cccc(CCC2CC2)c1; CC(C)(C)c1[c]ccc(CCC2CC2)c1 + [H]; 467
- ethynyl: C#CCCc1cccc(C(C)(C)C)c1; C#CCCc1cc[c]c(C(C)(C)C)c1 + [H]; 467
- amino: CC(C)(C)c1cccc(CCN)c1; CC(C)(C)c1[c]ccc(CCN)c1 + [H]; 467
- vinyl: C=CCCc1cccc(C(C)(C)C)c1; C=CCCc1cc[c]c(C(C)(C)C)c1 + [H]; 467
- methoxycarbonyl: COC(=O)CCc1cccc(C(C)(C)C)c1; COC(=O)CCc1cc[c]c(C(C)(C)C)c1 + [H]; 467
- isopropyl: CC(C)CCc1cccc(C(C)(C)C)c1; CC(C)CCc1cc[c]c(C(C)(C)C)c1 + [H]; 467
- nitro: CC(C)(C)c1cccc(CC[N+](=O)[O-])c1; CC(C)(C)c1[c]ccc(CC[N+](=O)[O-])c1 + [H]; 467
- trifluoromethyl: CC(C)(C)c1cccc(CCC(F)(F)F)c1; CC(C)(C)c1[c]ccc(CCC(F)(F)F)c1 + [H]; 467
- cyano: CC(C)(C)c1cccc(CCC#N)c1; CC(C)(C)c1[c]ccc(CCC#N)c1 + [H]; 468

## Hydrogenation of the C=O bond with [H][H]

substituent: molecule; product; reaction enthalpy (kJ/mol)
- trifluoromethyl: O=C(COS(=O)(=O)O)CC(F)(F)F; O=S(=O)(O)OCC(O)CC(F)(F)F; -81
- amino: NCC(=O)COS(=O)(=O)O; NCC(O)COS(=O)(=O)O; -80
- aminomethyl: NCCC(=O)COS(=O)(=O)O; NCCC(O)COS(=O)(=O)O; -78
- carbamoyl: NC(=O)CC(=O)COS(=O)(=O)O; NC(=O)CC(O)COS(=O)(=O)O; -73
- H: CC(=O)COS(=O)(=O)O; CC(O)COS(=O)(=O)O; -71
- methyl: CCC(=O)COS(=O)(=O)O; CCC(O)COS(=O)(=O)O; -63